Computed reaction energies (isolated molecules, 298.15 K, machine-learned potential, ±3 kJ/mol)

reaction: heat of reaction (kJ/mol) | ΔG (kJ/mol)
C=CC(O)(CC(F)(F)F)OC + chlorine, ClCl ⇌ C=CC(O)(CC(F)(F)F)OCCl + hydrogen chloride, Cl: -123.6 | -119.8
C=CC(O)(CC(F)(F)F)OC + hydrogen bromide, Br ⇌ COC(O)(CC(F)(F)F)C(C)Br: -76.6 | -28.6
CC(C)c1ccnc(Cl)n1 + chlorine, ClCl ⇌ CC(C)c1cc(Cl)nc(Cl)n1 + hydrogen chloride, Cl: -126.7 | -124.3
CC(C)c1ccnc(Cl)n1 + nitric acid, O[N+](=O)[O-] ⇌ CC(C)c1cc([N+](=O)[O-])nc(Cl)n1 + water, O: -107.4 | -101.5